Computed geometry (isolated molecules, Å, at the energy minimum)

20
C10H8F2
C 1.198 -0.370 -0.850
H 0.830 0.012 1.861
H -0.969 -0.246 -4.047
C -0.941 0.561 2.976
C -0.346 0.557 4.168
H -1.979 0.246 -1.829
H 2.811 -0.899 -2.182
C -0.377 -0.277 -3.145
F -1.023 0.848 5.287
C -0.929 -0.004 -1.899
H 1.825 -0.411 0.030
H -1.994 0.806 2.919
H 0.693 0.330 4.355
C 0.965 -0.595 -3.212
C -0.804 0.252 0.547
C 1.766 -0.647 -2.084
F 1.513 -0.863 -4.408
H -1.859 0.496 0.489
C -0.223 0.250 1.759
C -0.159 -0.045 -0.732

Structure: F/C=C/C=C/c1ccc(F)cc1

33
C14H16ClNO
H 0.975 0.606 2.437
H -0.717 2.140 -1.178
H -2.411 -0.264 4.041
H 0.720 -0.666 -0.977
C -1.961 -0.480 3.083
C 1.038 1.251 1.570
H -1.951 0.640 0.084
H 1.264 3.595 -1.489
H -0.090 -1.478 1.222
H -1.667 -1.503 2.897
N -0.551 -0.495 -3.167
Cl 3.615 3.905 0.072
C 0.221 -2.720 -1.127
C -1.191 0.332 0.808
C 0.085 2.117 -0.452
C -1.795 0.484 2.178
H -0.588 -3.444 -1.122
H -2.111 1.492 2.426
O -2.354 -0.890 -1.861
H 0.419 -0.699 -3.318
C 2.155 2.059 1.400
C 2.224 2.895 0.292
C -1.146 -0.878 -2.003
C -0.008 1.264 0.646
C 1.196 2.935 -0.637
C -0.175 -1.288 -0.898
H 1.714 -4.168 -1.465
H 2.298 -2.420 -1.314
H -1.143 -0.396 -3.972
C 1.476 -3.125 -1.316
H 2.963 2.051 2.117
C -0.806 -1.114 0.482
H -1.697 -1.739 0.542

Structure: C=C[C@H](C[C@@H](C=C)c1ccc(Cl)cc1)C(N)=O

17
C7H3F3N2O2
C -2.372 0.038 -1.813
H -4.078 0.718 -0.563
C 1.179 -0.550 -1.203
C -1.015 0.216 -0.015
C -3.048 0.461 -0.721
F 3.636 -0.140 2.513
F 2.045 1.295 2.393
F 1.613 -0.754 2.884
N 0.033 0.201 0.782
O -2.247 0.580 0.393
H -2.775 -0.130 -2.795
O 2.319 -0.269 0.823
H 2.120 -0.859 -1.634
C -1.018 -0.131 -1.368
N 0.105 -0.524 -1.981
C 2.378 0.038 2.150
C 1.122 -0.189 0.155

Structure: FC(F)(F)Oc1cnc2ccoc2n1

21
C9H7ClO3S
C 0.320 1.027 0.196
H 0.942 -2.828 -0.300
O 1.823 0.794 2.106
O -1.402 0.434 -3.166
O -1.046 2.544 -1.887
C -2.949 0.946 -1.153
Cl 3.431 0.060 3.994
H -0.534 -1.561 -1.852
C 0.766 -1.773 -0.154
C 1.135 0.294 1.035
C 2.487 -0.270 2.632
H -3.664 1.460 -1.791
H -3.180 -0.114 -1.095
S -1.372 1.149 -1.925
C -0.061 -1.069 -1.014
H 2.695 -2.384 2.206
C 1.374 -1.078 0.896
H -2.921 1.400 -0.166
C -0.277 0.304 -0.830
H 0.163 2.090 0.306
C 2.271 -1.426 1.965

Structure: CS(=O)(=O)c1ccc2cc(Cl)oc2c1

19
C5H11NO2
H 0.920 -0.474 -1.054
O 0.479 1.607 0.394
H -1.225 1.245 1.497
H 1.689 1.781 2.065
C 1.119 2.400 1.367
H -1.802 -0.792 0.291
C -0.541 -1.784 -1.995
H 0.088 0.082 1.724
O 1.597 -2.120 0.440
C 0.029 -1.047 -0.795
H -1.386 -2.403 -1.697
H 1.796 3.070 0.846
H -0.882 -1.064 -2.737
C -1.011 -0.162 -0.121
H 0.211 -2.423 -2.456
N 0.414 -2.089 0.196
C -0.429 0.699 0.978
H 0.393 2.990 1.934
H -1.460 0.485 -0.876

Structure: COCC[C@H](C)N=O